# Conformers (calculated, gas phase, atoms numbered as in the SMILES, hydrogens last, from a machine-learned potential, ±0.4 kJ/mol)

## Br[C@@H](CC1CCC1)[C@@H]1CO1

{"conformer": "1", "shape": "Br1-C2-C3-C4 -70°; C2-C3-C4-C5 -64°; Br1-C2-C8-C9 -99°", "delta_e_kj_per_mol": 0.0}
{"conformer": "2", "shape": "Br1-C2-C3-C4 -66°; C2-C3-C4-C5 -169°; Br1-C2-C8-C9 145°", "delta_e_kj_per_mol": 0.9}
{"conformer": "3", "shape": "Br1-C2-C3-C4 -171°; C2-C3-C4-C5 66°; Br1-C2-C8-C9 144°", "delta_e_kj_per_mol": 2.0}
{"conformer": "4", "shape": "Br1-C2-C3-C4 -72°; C2-C3-C4-C5 80°; Br1-C2-C8-C9 -99°", "delta_e_kj_per_mol": 3.6}
{"conformer": "5", "shape": "Br1-C2-C3-C4 -173°; C2-C3-C4-C5 72°; Br1-C2-C8-C9 143°", "delta_e_kj_per_mol": 5.6}

## Br[C@@H](CC1CCC1)[C@H]1CO1

{"conformer": "1", "shape": "Br1-C2-C3-C4 -66°; C2-C3-C4-C5 -168°; Br1-C2-C8-C9 93°", "delta_e_kj_per_mol": 0.0}
{"conformer": "2", "shape": "Br1-C2-C3-C4 -176°; C2-C3-C4-C5 65°; Br1-C2-C8-C9 86°", "delta_e_kj_per_mol": 1.1}
{"conformer": "3", "shape": "Br1-C2-C3-C4 67°; C2-C3-C4-C5 79°; Br1-C2-C8-C9 96°", "delta_e_kj_per_mol": 4.0}
{"conformer": "4", "shape": "Br1-C2-C3-C4 -176°; C2-C3-C4-C5 75°; Br1-C2-C8-C9 86°", "delta_e_kj_per_mol": 5.6}
{"conformer": "5", "shape": "Br1-C2-C3-C4 69°; C2-C3-C4-C5 179°; Br1-C2-C8-C9 95°", "delta_e_kj_per_mol": 7.1}

## Br[C@@H](CCc1ccccc1)c1ccncc1

{"conformer": "1", "shape": "Br1-C2-C3-C4 -64°; C2-C3-C4-C5 -59°; C3-C4-C5-C6 100°; Br1-C2-C11-C12 -64°", "delta_e_kj_per_mol": 0.0}
{"conformer": "2", "shape": "Br1-C2-C3-C4 -178°; C2-C3-C4-C5 57°; C3-C4-C5-C6 65°; Br1-C2-C11-C12 111°", "delta_e_kj_per_mol": 0.2}
{"conformer": "3", "shape": "Br1-C2-C3-C4 -174°; C2-C3-C4-C5 -78°; C3-C4-C5-C6 110°; Br1-C2-C11-C12 106°", "delta_e_kj_per_mol": 4.7}
{"conformer": "4", "shape": "Br1-C2-C3-C4 -175°; C2-C3-C4-C5 -179°; C3-C4-C5-C6 89°; Br1-C2-C11-C12 117°", "delta_e_kj_per_mol": 4.7}
{"conformer": "5", "shape": "Br1-C2-C3-C4 -67°; C2-C3-C4-C5 180°; C3-C4-C5-C6 85°; Br1-C2-C11-C12 104°", "delta_e_kj_per_mol": 6.0}

## Br[C@@H](COc1ccccc1)c1ccco1

{"conformer": "1", "shape": "Br1-C2-C3-O4 -175°; C2-C3-O4-C5 -179°; C3-O4-C5-C6 -1°; Br1-C2-C11-C12 105°", "delta_e_kj_per_mol": 0.0}
{"conformer": "2", "shape": "Br1-C2-C3-O4 -176°; C2-C3-O4-C5 77°; C3-O4-C5-C6 5°; Br1-C2-C11-C12 108°", "delta_e_kj_per_mol": 0.5}
{"conformer": "3", "shape": "Br1-C2-C3-O4 -173°; C2-C3-O4-C5 -178°; C3-O4-C5-C6 -1°; Br1-C2-C11-C12 -104°", "delta_e_kj_per_mol": 1.8}
{"conformer": "4", "shape": "Br1-C2-C3-O4 -67°; C2-C3-O4-C5 177°; C3-O4-C5-C6 2°; Br1-C2-C11-C12 105°", "delta_e_kj_per_mol": 3.4}
{"conformer": "5", "shape": "Br1-C2-C3-O4 -166°; C2-C3-O4-C5 -89°; C3-O4-C5-C6 170°; Br1-C2-C11-C12 125°", "delta_e_kj_per_mol": 3.5}

## Br[C@@H](Cc1ccccc1)C[C@H]1CO1

{"conformer": "1", "shape": "Br1-C2-C3-C4 -168°; C2-C3-C4-C5 76°; Br1-C2-C10-C11 -61°; C2-C10-C11-C12 -150°", "delta_e_kj_per_mol": 0.0}
{"conformer": "2", "shape": "Br1-C2-C3-C4 -172°; C2-C3-C4-C5 74°; Br1-C2-C10-C11 66°; C2-C10-C11-C12 90°", "delta_e_kj_per_mol": 4.5}
{"conformer": "3", "shape": "Br1-C2-C3-C4 -65°; C2-C3-C4-C5 104°; Br1-C2-C10-C11 -68°; C2-C10-C11-C12 -150°", "delta_e_kj_per_mol": 5.3}
{"conformer": "4", "shape": "Br1-C2-C3-C4 -66°; C2-C3-C4-C5 104°; Br1-C2-C10-C11 173°; C2-C10-C11-C12 -132°", "delta_e_kj_per_mol": 7.3}
{"conformer": "5", "shape": "Br1-C2-C3-C4 -174°; C2-C3-C4-C5 72°; Br1-C2-C10-C11 -64°; C2-C10-C11-C12 97°", "delta_e_kj_per_mol": 7.5}

## Br[C@@H](Cc1ccccc1)c1ccco1

{"conformer": "1", "shape": "Br1-C2-C3-C4 -173°; C2-C3-C4-C5 85°; Br1-C2-C10-C11 109°", "delta_e_kj_per_mol": 0.0}
{"conformer": "2", "shape": "Br1-C2-C3-C4 -172°; C2-C3-C4-C5 89°; Br1-C2-C10-C11 109°", "delta_e_kj_per_mol": 0.0}
{"conformer": "3", "shape": "Br1-C2-C3-C4 -63°; C2-C3-C4-C5 -73°; Br1-C2-C10-C11 105°", "delta_e_kj_per_mol": 5.1}
{"conformer": "4", "shape": "Br1-C2-C3-C4 -167°; C2-C3-C4-C5 77°; Br1-C2-C10-C11 -91°", "delta_e_kj_per_mol": 5.8}
{"conformer": "5", "shape": "Br1-C2-C3-C4 65°; C2-C3-C4-C5 -99°; Br1-C2-C10-C11 -12°", "delta_e_kj_per_mol": 6.9}